**Electron affinities of radicals (calculated, isolated molecules, 298.15 K, from a machine-learned potential, ±0.5 kcal/mol)**

radical	anion	electron affinity (kcal/mol)
CSCNC(=O)[CH]O	CSCNC(=O)[CH-]O	30.5
CSCNC(=O)C[O]	CSCNC(=O)C[O-]	63.7
CSC[N]C(=O)CO	CSC[N-]C(=O)CO	76.3
CSCNC(=O)COS([O])(=O)=O	CSCNC(=O)COS(=O)(=O)[O-]	124.8